Calculated deprotonation enthalpies of NC(=O)c1cnns1 (isolated molecules, 298.15 K, machine-learned potential, ±1.9 kJ/mol)

ion formed,atom,deprotonation enthalpy (kJ/mol)
[NH-]C(=O)c1cnns1,N,1420.4